Calculated molecules in contact (isolated molecules, best geometry found, against the relaxed molecules far apart, machine-learned potential, ±0.1 kcal/mol)

pair	binding energy (kcal/mol)	closest contact
NC[C@@H](O)CO with hydrogen sulfide, S	1.1	O···H 2.12 Å
[SiH3]C1C=C1 with acetylene, C#C	2.0	H···H 2.44 Å
O=C(Br)CCO with thiophene, c1ccsc1	3.2	H···H 2.75 Å
C#C[C@@H](C)CC with fluoroform, FC(F)F	3.5	C···H 2.65 Å
2-hydroxypyridine, Oc1ccccn1 with cyclopentane, C1CCCC1	3.7	H···H 2.61 Å
Br/C=C/[C@@H]1CO1 with pyridine, c1ccncc1	4.2	H···N 2.60 Å
O=CCC=O with methanol, CO	5.5	O···H 1.98 Å
indole, c1ccc2[nH]ccc2c1 with cyclopentadiene, C1=CCC=C1	5.9	H···C 2.58 Å
CC[C@@H]1CCN1 with acetamide, CC(N)=O	8.6	N···H 1.97 Å
O=C([SiH3])[C@@H]1CO1 with N-methylacetamide, CNC(C)=O	9.0	H···H 2.54 Å
N=C(O)CBr with formaldehyde, C=O	9.5	H···O 1.78 Å
dimethyl sulfoxide, CS(C)=O with indole, c1ccc2[nH]ccc2c1	10.7	O···H 1.92 Å